# Acidities of C=CC1CC(OC(C)=O)CCC1=O, computed (isolated molecules, 298.15 K, machine-learned potential, ±0.02 eV)

ion formed: atom, deprotonation enthalpy (eV)
C=C[C-]1CC(OC(C)=O)CCC1=O: C, 15.013
C=CC1CC(OC(C)=O)C[CH-]C1=O: C, 15.608
C=CC1CC(OC([CH2-])=O)CCC1=O: C, 15.742